Torsional energies, calculated (isolated molecules, the rest relaxed at each angle, atoms numbered as in the SMILES, hydrogens last, from a machine-learned potential, ±0.4 kJ/mol)

O=C/C=C/C=O:

C3-C4-C5-O6 angle (degrees)	relative energy (kJ/mol)
-150	5.2
-120	18.7
-90	27.3
-60	19.9
-30	11.0
0	8.1
30	11.0
60	19.9
90	27.3
120	18.7
150	5.2
180	0.0

FC(F)(F)[C@@H]1C[N@@]1C(F)(F)F:

F1-C2-C5-C6 angle (degrees)	relative energy (kJ/mol)
-150	12.6
-120	4.3
-90	0.1
-60	7.2
-30	12.4
0	4.2
30	0.1
60	7.1
90	12.5
120	4.6
150	0.0
180	6.7

C/C(O)=C/O:

C2-C4-O5-H11 angle (degrees)	relative energy (kJ/mol)
-150	19.5
-120	21.8
-90	22.2
-60	16.3
-30	5.5
0	0.0
30	5.5
60	16.3
90	22.2
120	21.8
150	19.5
180	18.8

FCC1C=CC=C1:

F1-C2-C3-C4 angle (degrees)	relative energy (kJ/mol)
-150	8.8
-120	18.1
-90	7.5
-60	0.3
-30	13.3
0	25.3
30	13.3
60	0.3
90	7.5
120	18.1
150	8.8
180	0.0

C/N=C/N:

N2-C3-N4-H9 angle (degrees)	relative energy (kJ/mol)
-150	0.1
-120	8.1
-90	26.6
-60	17.4
-30	2.1
0	2.4
30	2.1
60	17.4
90	26.6
120	8.1
150	0.1
180	2.4

C1=C[C@@H](c2cccs2)CO1:

C2-C3-C4-C5 angle (degrees)	relative energy (kJ/mol)
-150	0.0
-120	1.3
-90	5.1
-60	9.9
-30	7.5
0	2.6
30	0.6
60	2.9
90	4.7
120	8.0
150	8.0
180	4.2